Acidities of NNC1CCSC1, computed (gas phase, 298.15 K, machine-learned potential, ±0.019 eV)

ion formed,atom,deprotonation enthalpy (eV)
N[N-]C1CCSC1,N,16.607
[NH-]NC1CCSC1,N,16.782